**Isomers, computed (gas phase, 298.15 K)**

**C14H25N3O3S (±4 kJ/mol)**

isomer	relative enthalpy (kJ/mol)
COC(=O)[C@](O)(C[C@H]1NCC[C@H]2[C@H](SC3CCC3)[C@H]21)NN	189
CC(=O)N[C@]1(CS[C@@H]2C[C@H]3CCCN(CO)[C@H]3O2)CCN1	0

**C4H10N2O (±0.7 kJ/mol)**

isomer	relative enthalpy (kJ/mol)
CO[N@]1C[C@@H]1CN	8
CO[N@]1C[C@H]1CN	0